Deprotonation enthalpies, computed (isolated molecules, 298.15 K, ±1.9 kJ/mol):

CNC1COCN1:

ion formed: atom; deprotonation enthalpy (kJ/mol)
- CNC1COC[N-]1: N; 1581.7
- C[N-]C1COCN1: N; 1593.4

CCC(C)(C)CC=O:

- CCC(C)(C)[CH-]C=O: C; 1508.7

CSc1ccoc1CN:

- CSc1ccoc1C[NH-]: N; 1611.4

Nc1nnn[nH]1:

- Nc1nnn[n-]1: N; 1389.9
- [NH-]c1nnn[nH]1: N; 1451.2

C#CCOCCN:

- [C-]#CCOCCN: C; 1551.4
- C#CCOCC[NH-]: N; 1633.6

C#CC=COP(=O)(O)O:

- C#CC=COP(=O)([O-])O: O; 1328.3
- [C-]#CC=COP(=O)(O)O: C; 1473.6

CNc1cncnn1:

- C[N-]c1cncnn1: N; 1459.7